**Calculated electron affinities of radicals (gas phase, 298.15 K, ±2 kJ/mol)**

radical	anion	electron affinity (kJ/mol)
[O]C(=O)NBr	O=C([O-])NBr	383.1
O=C(O)[N]Br	O=C(O)[N-]Br	314.9
CC(C[S])N=[N+]=[N-]	CC(C[S-])N=[N+]=[N-]	237.2
CSCOC(=O)[CH]S	CSCOC(=O)[CH-]S	189.6
CSCOC(=O)C[S]	CSCOC(=O)C[S-]	252.0
CSc1ccc(C[NH])o1	CSc1ccc(C[NH-])o1	109.2
[CH2]C(=O)CC(=O)NCS	[CH2-]C(=O)CC(=O)NCS	257.7
CC(=O)[CH]C(=O)NCS	CC(=O)[CH-]C(=O)NCS	290.6
CC(=O)CC(=O)[N]CS	CC(=O)CC(=O)[N-]CS	336.6
CC(=O)CC(=O)NC[S]	CC(=O)CC(=O)NC[S-]	257.5
CC(CC[S])P(=O)(O)O	CC(CC[S-])P(=O)(O)O	301.0
CC(CCS)P([O])(=O)O	CC(CCS)P(=O)([O-])O	436.7
COC1CC[C](C=O)C1	COC1CC[C-](C=O)C1	152.8
[NH]C=CC=O	[NH-]C=CC=O	246.7